**Cactus cut from zinc oxide, Zn10O10, heated, 1.5 ps at each temperature, calculated**

temperature (K): 300, 700, 1100, 1600, 2200
bonds left from before heating: 100%, 100%, 92%, 79%, 75%
pieces: 1, 1, 1, 1, 1
outcome: bends but holds, bends but holds, bends but holds, rearranges, rearranges

Relaxed (Å):
Zn -2.86 0.41 3.84
Zn -2.59 -0.61 10.03
Zn -2.98 0.08 0.92
Zn -1.63 0.80 7.02
O -1.94 0.02 -0.49
O -1.73 0.68 5.16
O -3.88 0.16 2.44
O -1.54 0.20 8.79
Zn -0.23 0.14 -0.06
Zn 0.34 0.66 5.17
Zn 0.46 0.09 8.56
O 1.49 0.01 3.92
O 1.82 -0.93 9.14
O 1.44 0.27 0.42
O 0.28 1.12 6.96
Zn 2.05 0.13 2.10
Zn 2.83 -1.15 7.71
O 3.74 -1.35 6.22
O 3.77 0.01 2.97
Zn 3.20 -0.62 4.68

* * *

**Car cut from zinc sulfide, Zn15S15**

Root-mean-square spreads of the atoms along three axes (Å): as cut 3.9 × 3.0 × 2.1, relaxed 3.2 × 2.2 × 1.7

Energy released: 28.8 eV, ±2%

* * *

**House cut from potassium bromide, K28Br28, heated, 1.5 ps at each temperature**

| temperature (K) | bonds left from before heating | pieces | outcome |
| --- | --- | --- | --- |
| 300 | 100% | 1 | holds its shape |
| 700 | 97% | 1 | holds its shape |
| 1100 | 84% | 1 | rearranges |
| 1600 | 65% | 1 | loses its order |
| 2200 | 43% | 2 | loses its order and sheds a piece |

Pieces at the end of 2200 K: K27Br27 and KBr

* * *

**Six-legged bug cut from magnesium oxide, Mg34O34, heated, 1.5 ps at each temperature**

| temperature (K) | bonds left from before heating | pieces | outcome |
| --- | --- | --- | --- |
| 300 | 99% | 1 | bends but holds |
| 700 | 97% | 1 | bends but holds |
| 1100 | 92% | 1 | bends but holds |
| 1600 | 84% | 1 | rearranges |
| 2200 | 73% | 1 | rearranges |

* * *

**Spider cut from germanium, Ge18H24, heated, 1.5 ps at each temperature**

| temperature (K) | bonds left from before heating | pieces | outcome |
| --- | --- | --- | --- |
| 300 | 100% | 1 | holds its shape |
| 700 | 100% | 1 | holds its shape |
| 1100 | 100% | 1 | holds its shape |
| 1600 | 100% | 1 | holds its shape |
| 2200 | 100% | 1 | holds its shape |

Relaxed (Å):
Ge -2.77 -0.00 -2.80
Ge -1.38 -1.39 -4.21
Ge -1.37 1.39 -1.41
Ge 0.01 -2.77 -2.81
Ge 0.01 -0.00 -5.60
Ge 0.04 0.01 -0.02
Ge 0.03 2.78 -2.80
Ge 1.42 -1.40 -1.41
Ge 1.40 1.39 -4.21
Ge 1.44 1.40 1.38
Ge 1.41 4.19 -1.42
Ge 2.83 -2.77 -0.02
Ge 2.80 0.02 -2.80
Ge 2.83 0.00 2.77
Ge 2.81 2.80 -0.03
Ge 4.22 -1.39 1.38
Ge 4.21 1.40 -1.41
Ge 5.60 0.00 -0.02
H -3.67 0.88 -3.67
H -3.65 -0.89 -1.93
H -2.27 -2.27 -5.09
H -2.24 2.28 -0.52
H 0.90 -3.67 -3.68
H -0.85 -3.67 -1.93
H 0.89 -0.89 -6.48
H -0.85 0.87 -6.50
H -0.83 -0.89 0.86
H -0.87 3.65 -3.69
H 2.29 2.29 -5.08
H 0.54 2.28 2.25
H 0.53 5.07 -0.54
H 2.28 5.09 -2.29
H 3.70 -3.66 -0.91
H 1.95 -3.68 0.85
H 3.68 -0.88 -3.68
H 3.71 0.87 3.67
H 1.95 -0.87 3.66
H 3.70 3.67 0.86
H 5.10 -2.27 2.26
H 5.08 2.29 -2.30
H 6.50 0.88 0.86
H 6.50 -0.87 -0.90

* * *

**Wagon cut from silicon, H70Si58, heated, 1.5 ps at each temperature**

temperature (K),bonds left from before heating,pieces,outcome
300,100%,1,holds its shape
700,100%,1,holds its shape
1100,100%,1,bends but holds
1600,100%,1,bends but holds
2200,100%,1,bends but holds